Computed positions (Å), relaxed positions (Å), forces (kcal/mol/Å, ±0.2) and work on the way back, half of force times distance (kcal/mol), a distorted molecule. Atoms in the order of the SMILES, hydrogens last

FC(F)(F)c1cccc(C(F)(F)F)c1:

atom x y z x0 y0 z0 Fx Fy Fz work
F1 2.604 -0.937 -2.244 2.561 -0.926 -2.243 -16.0 -12.4 5.2 0.3
C2 1.975 -1.364 -1.116 1.999 -1.327 -1.099 42.8 37.9 -1.4 1.2
F3 2.978 -1.236 -0.157 2.936 -1.272 -0.149 -38.0 -16.8 -17.1 1.0
F4 1.643 -2.633 -1.272 1.673 -2.617 -1.254 7.4 -1.5 5.1 0.1
C5 0.794 -0.493 -0.802 0.799 -0.495 -0.747 -5.5 -2.7 60.6 1.7
C6 0.003 0.076 -1.778 0.032 0.073 -1.760 28.1 -17.9 6.9 0.5
C7 -1.101 0.795 -1.432 -1.097 0.812 -1.433 -23.3 22.8 -4.1 0.1
C8 -1.441 0.978 -0.112 -1.460 0.981 -0.103 -60.1 34.3 1.0 0.6
C9 -0.685 0.385 0.856 -0.687 0.405 0.899 -16.5 15.4 73.1 1.7
C10 -1.043 0.615 2.362 -1.047 0.623 2.340 3.7 3.3 -47.0 0.5
F11 -0.405 1.692 2.817 -0.426 1.699 2.842 7.1 1.4 6.6 0.0
F12 -0.732 -0.426 3.095 -0.700 -0.417 3.102 14.4 -13.8 13.5 0.2
F13 -2.331 0.829 2.544 -2.359 0.820 2.501 -19.6 5.7 -2.8 0.3
C14 0.437 -0.317 0.589 0.445 -0.336 0.585 43.7 -40.4 -44.7 0.6
H15 0.311 -0.059 -2.776 0.322 -0.057 -2.791 0.9 -0.3 -25.0 0.2
H16 -1.695 1.270 -2.190 -1.693 1.256 -2.215 -2.6 0.1 -4.8 0.1
H17 -2.383 1.594 0.178 -2.338 1.554 0.157 43.3 -27.8 -13.3 1.7
H18 1.027 -0.830 1.368 1.042 -0.779 1.368 -9.6 12.8 -11.9 0.3

Sum of the work: 11.2 kcal/mol. Energy above the relaxed shape: 11.6 kcal/mol